**Calculated tautomers (isolated molecules, 298.15 K, machine-learned potential, ±0.6 kcal/mol)**

tautomer A: tautomer B; ΔH (A to B) (kcal/mol); ΔG (A to B) (kcal/mol); B at equilibrium (%)
O=CCC=Cc1cccc([N+](=O)[O-])c1: O=[N+]([O-])c1cccc(C=CC=CO)c1; 2.6; 2.9; <1
O=[N+]([O-])CC=Cc1cccc(C(F)(F)F)c1: [O-][N+](O)=CC=Cc1cccc(C(F)(F)F)c1; 4.9; 5.1; <1
O=[N+]([O-])CC=Cc1cccc(CO)c1: [O-][N+](O)=CC=Cc1cccc(CO)c1; 5.2; 5.3; <1
O=[N+]([O-])CC=Cc1cccc(O)c1: O=C1C=CC=C(C=CC[N+](=O)[O-])C1; 15.5; 15.1; <1
O=[N+]([O-])CC=Cc1cccc(O)c1: O=C1C=CC=C(C=CC=[N+]([O-])O)C1; 20.2; 19.8; <1
O=[N+]([O-])CC=Cc1cccc(O)c1: [O-][N+](O)=CC=Cc1cccc(O)c1; 5.1; 5.2; <1
O=[N+]([O-])CC=Cc1cccc(S)c1: [O-][N+](O)=CC=CC1=CC=CC(=S)C1; 26.6; 27.0; <1
O=[N+]([O-])CC=Cc1cccc(S)c1: [O-][N+](O)=CC=Cc1cccc(S)c1; 5.1; 5.2; <1
O=[N+]([O-])CC=Cc1cccc(S)c1: O=[N+]([O-])CC=CC1=CC=CC(=S)C1; 22.0; 22.3; <1
OCC=Cc1cccc(O)c1: O=C1C=CC=C(C=CCO)C1; 15.2; 14.9; <1